Computed tautomeric equilibria (isolated molecules, 298.15 K, from a machine-learned potential, ±0.4 kcal/mol):

tautomer A: tautomer B; ΔH (A to B) (kcal/mol); ΔG (A to B) (kcal/mol); B at equilibrium (%)
BrC1=NNCC1: BrC1=CCNN1; 13.9; 13.8; <1
CC(=O)CC1=NNCC1: C=C(O)CC1=CCNN1; 23.7; 24.9; <1
CC(=O)CC1=NNCC1: CC(O)=CC1=CCNN1; 15.6; 16.8; <1
CC(=O)CC1=NNCC1: C=C(O)C=C1CCNN1; 20.7; 21.9; <1
CC(=O)CC1=NNCC1: CC(=O)C=C1CCNN1; 3.0; 3.3; <1